**Reaction energies, calculated (isolated molecules, 298.15 K, ±0.03 eV)**

reaction: reaction enthalpy (eV); Gibbs energy of reaction (eV)
O=CCC=COC(F)(F)F + chlorine (ClCl) -> O=CC(Cl)C=COC(F)(F)F + hydrogen chloride (Cl): -1.130; -1.100
O=CCC=COC(F)(F)F + water (O) -> O=CCC(O)COC(F)(F)F: -0.552; -0.037
O=CCC=COC(F)(F)F + water (O) -> O=CCCC(O)OC(F)(F)F: -0.824; -0.274
O=CCC=COC(F)(F)F + hydrogen ([H][H]) -> O=CCCCOC(F)(F)F: -1.335; -0.934